Distorted molecules, computed positions (Å) and forces (eV/Å, ±0.009). Atoms in the order of the SMILES, hydrogens last

## [N-]=[N+]=C[C@H]1CO1

Energy above the relaxed shape: 1.390 eV

atom x y z Fx Fy Fz
N1 -1.188 -2.366 -1.813 -2.037 -3.532 -1.688
N2 -0.667 -1.485 -1.392 0.197 0.381 0.332
C3 -0.106 -0.490 -0.910 4.038 4.208 -0.668
C4 -0.228 -0.146 0.536 1.842 1.697 -0.807
C5 0.632 1.062 1.087 -4.400 -4.145 2.214
O6 -0.869 1.115 0.655 1.927 0.070 1.788
H7 0.559 0.152 -1.741 -1.990 -1.704 2.661
H8 -0.406 -1.003 1.239 -0.307 1.085 -0.621
H9 0.716 0.859 2.241 0.085 1.243 -2.402
H10 1.334 1.597 0.529 0.644 0.698 -0.810

## OOCCCCC(F)(F)F

Energy above the relaxed shape: 5.346 eV

atom x y z Fx Fy Fz
O1 0.865 0.541 2.242 2.165 -1.734 3.594
O2 1.146 -0.792 1.569 2.745 3.270 0.285
C3 2.151 -0.275 0.525 -5.882 0.810 -1.772
C4 1.143 0.676 -0.452 8.404 -0.995 -1.762
C5 0.034 0.099 -1.065 -3.704 -5.379 -1.348
C6 -1.111 0.036 -0.155 -1.088 2.317 8.124
C7 -2.297 -0.437 -0.671 -9.266 5.360 0.384
F8 -3.029 0.458 -1.596 2.556 -1.575 0.347
F9 -2.232 -1.570 -1.085 0.156 -5.500 -3.175
F10 -3.530 -0.492 0.234 3.183 -0.023 -0.260
H11 1.519 0.382 3.097 -2.582 0.749 -3.029
H12 2.165 -1.228 0.110 1.124 -1.451 -1.705
H13 3.095 0.259 0.568 -0.017 -0.211 1.645
H14 1.903 0.893 -1.403 -1.452 -0.052 2.407
H15 0.908 1.587 -0.013 -0.118 1.529 0.984
H16 -0.377 0.622 -1.892 0.229 0.907 -1.008
H17 0.026 -1.032 -1.452 1.233 2.227 0.550
H18 -1.358 1.055 0.459 0.707 -2.130 -1.784
H19 -1.221 -0.749 0.844 1.605 1.881 -2.476

## C[C@](N)(O)C=O

Energy above the relaxed shape: 3.027 eV

atom x y z Fx Fy Fz
C1 0.218 0.357 -1.320 -0.326 -0.238 -0.073
C2 0.144 0.012 0.158 3.110 1.663 0.256
N3 -0.316 1.167 0.894 -0.120 -0.565 0.010
O4 1.390 -0.474 0.598 2.399 0.337 0.364
C5 -0.599 -1.151 0.451 -11.032 13.447 -7.166
O6 -0.635 -2.153 0.823 2.955 -14.677 6.082
H7 0.521 -0.516 -1.892 0.001 0.011 -0.029
H8 0.970 1.134 -1.459 0.005 -0.065 0.147
H9 -0.740 0.722 -1.685 0.026 -0.074 0.080
H10 0.235 1.976 0.640 0.010 -0.102 -0.112
H11 -0.184 1.013 1.885 -0.035 0.033 0.015
H12 1.236 -1.373 0.919 0.664 0.187 0.067
H13 -1.932 -0.797 0.074 2.340 0.043 0.360

## C/C=C/C(=O)N=[N+]=[N-]

Energy above the relaxed shape: 3.529 eV

atom x y z Fx Fy Fz
C1 -0.225 1.585 -1.990 2.483 -2.178 1.282
C2 -0.288 0.285 -1.054 1.075 4.920 2.118
C3 0.167 0.433 0.293 -9.103 -15.361 -8.763
C4 0.054 -1.018 0.847 2.825 6.700 5.791
O5 -0.524 -1.958 0.565 -2.605 -4.579 -3.039
N6 0.575 -0.808 2.203 1.252 -1.288 2.079
N7 0.574 -1.856 3.039 -0.009 11.184 -10.637
N8 0.485 -2.674 3.680 -0.670 -9.561 7.967
H9 0.276 2.466 -1.481 -0.442 -1.257 -0.692
H10 0.300 1.249 -2.917 -0.134 0.673 0.667
H11 -1.183 1.848 -2.274 -2.016 0.605 -0.505
H12 -0.829 -0.542 -1.442 -0.078 -0.793 -0.005
H13 0.628 1.159 0.440 7.420 10.936 3.737

## CN(C)/C=C\c1cccc(CCl)c1

Energy above the relaxed shape: 7.911 eV

atom x y z Fx Fy Fz
C1 -1.929 -1.121 0.299 2.161 0.154 -4.446
N2 -0.784 -2.038 0.794 -4.252 2.895 -4.593
C3 -1.283 -3.314 0.819 -2.131 -0.845 -0.830
C4 -0.095 -1.629 1.812 0.393 10.144 -4.245
C5 0.420 -0.299 1.867 0.567 -4.029 1.103
C6 0.712 0.764 0.906 0.010 -2.313 -1.304
C7 1.051 1.977 1.383 0.695 -0.906 0.986
C8 1.240 2.850 0.358 2.686 9.201 18.536
C9 1.254 2.890 -0.788 -1.256 -1.731 -23.346
C10 0.934 1.555 -1.459 1.329 2.489 0.968
C11 0.833 1.324 -2.928 2.432 -5.151 3.090
Cl12 -0.762 1.251 -3.424 -2.638 -0.311 -0.978
C13 0.897 0.563 -0.580 -2.680 -4.652 1.662
H14 -2.238 -1.370 -0.842 1.002 -0.147 2.459
H15 -2.807 -1.306 0.824 -1.363 -0.102 1.471
H16 -1.700 -0.038 0.115 0.183 -1.041 1.148
H17 -1.525 -3.711 -0.170 -0.978 0.561 0.134
H18 -2.018 -3.384 1.607 -0.875 -0.712 -0.126
H19 -0.516 -3.917 1.013 3.165 -2.753 1.552
H20 0.234 -2.314 2.354 2.773 -5.456 5.401
H21 1.096 -0.397 2.703 0.196 1.212 0.483
H22 1.441 2.154 2.402 -1.092 0.065 -0.608
H23 1.568 4.147 0.766 -0.817 -3.551 -0.482
H24 1.416 3.648 -1.725 -0.251 -0.948 3.240
H25 1.297 2.040 -3.438 2.060 2.791 -2.217
H26 1.432 0.256 -3.056 -1.672 2.589 -0.280
H27 0.730 -0.555 -1.005 0.354 2.546 1.223

## C[C@H](O)[C@H](O)C#N

Energy above the relaxed shape: 0.767 eV

atom x y z Fx Fy Fz
C1 0.082 -1.503 -0.445 2.483 -1.245 -2.567
C2 0.576 -0.279 0.265 3.076 -1.689 1.147
O3 0.195 -0.338 1.632 2.299 1.055 -0.047
C4 0.192 0.996 -0.333 -0.875 0.686 -3.654
O5 0.714 2.076 0.277 -0.533 0.904 5.036
C6 -1.300 1.044 -0.471 -1.067 0.080 -0.059
N7 -2.464 1.009 -0.561 1.175 0.046 0.128
H8 0.520 -2.437 -0.012 -0.496 0.917 -0.098
H9 -0.976 -1.592 -0.516 -0.918 0.093 0.191
H10 0.479 -1.512 -1.556 -0.790 0.165 1.998
H11 1.735 -0.234 0.328 -1.828 -0.327 -0.358
H12 -0.696 -0.537 1.598 -2.955 -0.675 0.423
H13 0.616 1.131 -1.367 -0.618 -0.898 0.591
H14 0.455 1.912 1.282 1.047 0.886 -2.732